Conformers, calculated (gas phase, atoms numbered as in the SMILES, hydrogens last, ±0.1 kcal/mol):

c1cc(NC[C@@H]2CC[C@@H]3CCC[C@H]3C2)c2cnsc2c1:

conformer: shape | relative energy (kcal/mol)
- 1: C2-C3-N4-C5 -12°; C3-N4-C5-C6 180°; N4-C5-C6-C7 -64°; C5 on C6 axial; C10 on C9 equatorial; C12 on C13 equatorial | 0.00
- 2: C2-C3-N4-C5 15°; C3-N4-C5-C6 173°; N4-C5-C6-C7 -67°; C5 on C6 axial; C10 on C9 equatorial; C12 on C13 equatorial | 0.37
- 3: C2-C3-N4-C5 113°; C3-N4-C5-C6 170°; N4-C5-C6-C7 -71°; C5 on C6 axial; C10 on C9 equatorial; C12 on C13 equatorial | 2.14
- 4: C2-C3-N4-C5 -148°; C3-N4-C5-C6 157°; N4-C5-C6-C7 -175°; C5 on C6 axial; C10 on C9 equatorial; C12 on C13 equatorial | 2.78
- 5: C2-C3-N4-C5 -18°; C3-N4-C5-C6 -68°; N4-C5-C6-C7 -68° | 4.24

c1cc(NC[C@@H]2CC[C@H]3CCC[C@@H]3C2)c2cnsc2c1:

- 1: C2-C3-N4-C5 19°; C3-N4-C5-C6 66°; N4-C5-C6-C7 -175°; C5 on C6 equatorial; C10 on C9 equatorial; C12 on C13 equatorial | 0.00
- 2: C2-C3-N4-C5 -13°; C3-N4-C5-C6 -178°; N4-C5-C6-C7 -174°; C5 on C6 equatorial; C10 on C9 equatorial; C12 on C13 equatorial | 0.45
- 3: C2-C3-N4-C5 13°; C3-N4-C5-C6 175°; N4-C5-C6-C7 -65°; C5 on C6 equatorial; C10 on C9 equatorial; C12 on C13 equatorial | 0.48
- 4: C2-C3-N4-C5 12°; C3-N4-C5-C6 91°; N4-C5-C6-C7 -66°; C5 on C6 equatorial; C10 on C9 equatorial; C12 on C13 equatorial | 1.47
- 5: C2-C3-N4-C5 21°; C3-N4-C5-C6 86°; N4-C5-C6-C7 63°; C5 on C6 equatorial; C10 on C9 equatorial; C12 on C13 equatorial | 1.51

c1cc(NC[C@@H]2CC[C@H]3CCC[C@H]3C2)c2cnsc2c1:

- 1: C2-C3-N4-C5 22°; C3-N4-C5-C6 64°; N4-C5-C6-C7 -176°; C5 on C6 equatorial; C10 on C9 equatorial; C12 on C13 axial | 0.00
- 2: C2-C3-N4-C5 -13°; C3-N4-C5-C6 179°; N4-C5-C6-C7 62°; C5 on C6 equatorial; C10 on C9 equatorial; C12 on C13 axial | 1.03
- 3: C2-C3-N4-C5 20°; C3-N4-C5-C6 90°; N4-C5-C6-C7 -61°; C5 on C6 equatorial; C10 on C9 equatorial; C12 on C13 axial | 1.47
- 4: C2-C3-N4-C5 16°; C3-N4-C5-C6 89°; N4-C5-C6-C7 62°; C5 on C6 equatorial; C10 on C9 equatorial; C12 on C13 axial | 1.67

COc1ccc(-c2ccc(NC(C)=O)cc2)cc1:

- 1: C1-O2-C3-C4 179°; C5-C6-C7-C8 37°; C9-C10-N11-C12 -180°; C10-N11-C12-C13 -177° | 0.00
- 2: C1-O2-C3-C4 -179°; C5-C6-C7-C8 -37°; C9-C10-N11-C12 0°; C10-N11-C12-C13 179° | 0.02
- 3: C1-O2-C3-C4 0°; C5-C6-C7-C8 37°; C9-C10-N11-C12 132°; C10-N11-C12-C13 2° | 2.22
- 4: C1-O2-C3-C4 -179°; C5-C6-C7-C8 -37°; C9-C10-N11-C12 -132°; C10-N11-C12-C13 -3° | 2.23

O[C@@H](F)CC1CCC1:

- 1: H9-O1-C2-F3 67°; O1-C2-C4-C5 67°; C2-C4-C5-C6 68° | 0.00
- 2: H9-O1-C2-F3 67°; O1-C2-C4-C5 68°; C2-C4-C5-C6 -178° | 0.34
- 3: H9-O1-C2-F3 66°; O1-C2-C4-C5 179°; C2-C4-C5-C6 179° | 0.36
- 4: H9-O1-C2-F3 66°; O1-C2-C4-C5 -58°; C2-C4-C5-C6 -177° | 0.56
- 5: H9-O1-C2-F3 65°; O1-C2-C4-C5 178°; C2-C4-C5-C6 82° | 1.46

CC(C)(C)c1cccc([N+](=O)[O-])c1:

- 1: C1-C2-C5-C6 -180°; C8-C9-N10-O11 0° | 0.00
- 2: C1-C2-C5-C6 0°; C8-C9-N10-O11 -1° | 0.03